Computed positions (Å), molecules relaxed and distorted. Atoms in the order of the SMILES, hydrogens last

# Cc1ccc(-c2cccc(/C=C/CC#N)c2)cc1

1.912 eV higher:
atom x y z
C1 -4.877 0.192 -3.185
C2 -3.580 0.388 -2.453
C3 -2.492 1.000 -3.079
C4 -1.283 1.162 -2.418
C5 -1.119 0.717 -1.104
C6 0.016 0.656 -0.366
C7 0.932 2.043 -0.568
C8 2.145 2.189 0.100
C9 2.610 1.192 0.943
C10 1.862 0.024 1.132
C11 2.292 -1.074 2.006
C12 3.364 -1.075 2.803
C13 3.774 -2.219 3.689
C14 2.865 -3.361 3.620
N15 2.134 -4.255 3.553
C16 0.652 -0.110 0.451
C17 -2.206 0.107 -0.477
C18 -3.416 -0.052 -1.141
H19 -5.690 -0.012 -2.491
H20 -5.136 1.076 -3.766
H21 -4.809 -0.648 -3.876
H22 -2.592 1.346 -4.100
H23 -0.449 1.620 -2.934
H24 0.569 2.837 -1.206
H25 2.726 3.090 -0.036
H26 3.558 1.323 1.446
H27 1.659 -1.954 1.992
H28 4.019 -0.214 2.855
H29 4.774 -2.565 3.422
H30 3.827 -1.891 4.728
H31 0.082 -1.023 0.573
H32 -2.114 -0.222 0.550
H33 -4.249 -0.516 -0.629

Relaxed:
atom x y z
C1 -4.877 0.192 -3.185
C2 -3.580 0.388 -2.453
C3 -2.492 1.000 -3.079
C4 -1.283 1.162 -2.418
C5 -1.119 0.717 -1.104
C6 0.169 0.887 -0.399
C7 0.932 2.043 -0.568
C8 2.145 2.189 0.100
C9 2.610 1.192 0.943
C10 1.862 0.024 1.132
C11 2.292 -1.074 2.006
C12 3.364 -1.075 2.803
C13 3.774 -2.219 3.689
C14 2.865 -3.361 3.620
N15 2.134 -4.255 3.553
C16 0.652 -0.110 0.451
C17 -2.206 0.107 -0.477
C18 -3.416 -0.052 -1.141
H19 -5.690 -0.012 -2.491
H20 -5.136 1.076 -3.766
H21 -4.809 -0.648 -3.876
H22 -2.592 1.346 -4.100
H23 -0.449 1.620 -2.934
H24 0.569 2.837 -1.206
H25 2.726 3.090 -0.036
H26 3.558 1.323 1.446
H27 1.659 -1.954 1.992
H28 4.019 -0.214 2.855
H29 4.774 -2.565 3.422
H30 3.827 -1.891 4.728
H31 0.082 -1.023 0.573
H32 -2.114 -0.222 0.550
H33 -4.249 -0.516 -0.629

# O[C@@H]1C=C[C@@H](CCl)C=C1

0.129 eV higher:
atom x y z
O1 -2.919 0.680 -0.282
C2 -1.693 0.203 -0.753
C3 -1.298 -1.024 0.017
C4 -0.148 -1.135 0.684
C5 0.942 -0.064 0.638
C6 2.203 -0.655 0.072
Cl7 3.590 0.464 0.228
C8 0.524 1.163 -0.084
C9 -0.618 1.300 -0.723
H10 -2.805 0.989 0.623
H11 -1.927 -0.072 -1.804
H12 -2.049 -1.796 0.079
H13 0.095 -2.022 1.237
H14 1.149 0.225 1.688
H15 2.460 -1.582 0.616
H16 2.089 -0.847 -0.966
H17 1.227 2.011 -0.090
H18 -0.927 2.217 -1.219

Relaxed:
atom x y z
O1 -2.944 0.707 -0.281
C2 -1.688 0.204 -0.748
C3 -1.287 -1.008 0.035
C4 -0.125 -1.118 0.682
C5 0.938 -0.061 0.667
C6 2.209 -0.662 0.066
Cl7 3.607 0.439 0.231
C8 0.514 1.171 -0.070
C9 -0.647 1.277 -0.718
H10 -2.809 0.995 0.626
H11 -1.895 -0.081 -1.782
H12 -2.019 -1.803 0.086
H13 0.087 -2.015 1.250
H14 1.181 0.209 1.701
H15 2.481 -1.584 0.572
H16 2.078 -0.855 -0.997
H17 1.215 1.995 -0.077
H18 -0.896 2.193 -1.242

# C[S@](=O)C/C(CC#N)=N/O

Relaxed:
atom x y z
C1 0.972 -1.148 -2.047
S2 0.223 -1.965 -0.640
O3 -1.245 -1.805 -0.790
C4 0.764 -0.768 0.635
C5 0.085 0.553 0.497
C6 -1.342 0.692 0.965
C7 -1.472 0.271 2.359
N8 -1.539 -0.079 3.459
N9 0.764 1.480 -0.064
O10 0.044 2.672 -0.181
H11 0.655 -1.710 -2.921
H12 0.624 -0.119 -2.104
H13 2.056 -1.188 -1.948
H14 1.844 -0.670 0.548
H15 0.514 -1.236 1.587
H16 -1.680 1.719 0.860
H17 -1.958 0.035 0.347
H18 0.693 3.265 -0.566

2.666 eV higher:
atom x y z
C1 1.008 -1.137 -1.966
S2 0.116 -2.018 -0.520
O3 -1.342 -1.845 -0.703
C4 0.749 -0.906 0.486
C5 0.030 0.510 0.528
C6 -1.343 0.693 1.007
C7 -1.352 0.289 2.385
N8 -1.613 -0.100 3.417
N9 0.844 1.489 -0.074
O10 0.150 2.608 -0.182
H11 0.588 -1.647 -2.980
H12 0.453 -0.102 -2.175
H13 2.080 -1.123 -1.961
H14 1.932 -0.759 0.509
H15 0.612 -1.205 1.618
H16 -1.708 1.662 0.791
H17 -1.969 0.111 0.361
H18 0.813 3.293 -0.515

# COC(=O)/C=N\OC(=O)C[C@H]1CO1

Relaxed:
atom x y z
C1 -1.429 3.690 -1.136
O2 -1.718 2.396 -1.683
C3 -0.980 1.403 -1.169
O4 -0.132 1.550 -0.330
C5 -1.374 0.127 -1.844
N6 -1.192 -1.073 -1.446
O7 -0.580 -1.113 -0.198
C8 -0.278 -2.402 0.201
O9 -0.493 -3.382 -0.441
C10 0.405 -2.319 1.539
C11 1.844 -1.903 1.360
C12 2.207 -0.491 1.302
O13 2.444 -1.271 2.485
H14 -2.102 4.373 -1.638
H15 -0.393 3.953 -1.330
H16 -1.604 3.690 -0.064
H17 -1.885 0.211 -2.793
H18 -0.091 -1.576 2.161
H19 0.342 -3.296 2.010
H20 2.483 -2.625 0.861
H21 3.102 -0.195 0.771
H22 1.426 0.253 1.382

0.295 eV higher:
atom x y z
C1 -1.410 3.704 -1.137
O2 -1.729 2.405 -1.677
C3 -0.975 1.450 -1.168
O4 -0.124 1.587 -0.344
C5 -1.382 0.114 -1.844
N6 -1.217 -1.090 -1.456
O7 -0.612 -1.109 -0.198
C8 -0.293 -2.456 0.166
O9 -0.496 -3.416 -0.448
C10 0.415 -2.316 1.540
C11 1.874 -1.892 1.373
C12 2.186 -0.510 1.295
O13 2.438 -1.295 2.517
H14 -2.121 4.395 -1.647
H15 -0.386 3.957 -1.325
H16 -1.573 3.705 -0.073
H17 -1.878 0.222 -2.817
H18 -0.098 -1.587 2.142
H19 0.340 -3.309 2.005
H20 2.489 -2.617 0.883
H21 3.095 -0.172 0.784
H22 1.434 0.270 1.357

# C#CC(=C=O)C[S@](C)=O

2.689 eV higher:
atom x y z
C1 2.797 -0.250 0.605
C2 1.658 0.290 0.727
C3 0.330 0.840 0.758
C4 0.101 2.010 0.496
O5 -0.061 3.191 0.131
C6 -0.872 -0.162 1.158
S7 -1.841 -0.374 -0.337
C8 -0.591 -1.136 -1.397
O9 -2.141 0.922 -0.859
H10 3.747 -0.476 0.529
H11 -1.454 0.256 1.864
H12 -0.484 -1.019 1.471
H13 0.104 -0.577 -1.533
H14 -1.147 -1.296 -2.408
H15 -0.356 -2.188 -0.968

Relaxed:
atom x y z
C1 2.798 -0.146 0.554
C2 1.680 0.302 0.646
C3 0.346 0.776 0.763
C4 0.111 2.046 0.425
O5 -0.033 3.165 0.186
C6 -0.791 -0.139 1.104
S7 -1.881 -0.422 -0.332
C8 -0.670 -1.188 -1.410
O9 -2.125 0.942 -0.867
H10 3.786 -0.526 0.485
H11 -1.458 0.285 1.853
H12 -0.412 -1.093 1.468
H13 0.175 -0.515 -1.533
H14 -1.169 -1.348 -2.362
H15 -0.358 -2.140 -0.984

# COC(=O)[C@](N)(C#N)Cc1ccc([N+](=O)[O-])cc1

Relaxed:
atom x y z
C1 0.672 -4.665 -1.117
O2 0.514 -3.322 -0.630
C3 0.894 -2.378 -1.486
O4 1.301 -2.576 -2.598
C5 0.787 -0.977 -0.863
N6 0.841 -0.019 -1.944
C7 1.930 -0.863 0.080
N8 2.816 -0.743 0.813
C9 -0.532 -0.823 -0.075
C10 -0.709 0.569 0.464
C11 -0.184 0.919 1.709
C12 -0.319 2.210 2.200
C13 -0.990 3.144 1.427
N14 -1.141 4.512 1.940
O15 -1.744 5.313 1.240
O16 -0.656 4.764 3.031
C17 -1.527 2.831 0.188
C18 -1.379 1.537 -0.288
H19 1.720 -4.860 -1.327
H20 0.089 -4.803 -2.023
H21 0.310 -5.304 -0.322
H22 1.544 -0.298 -2.616
H23 1.059 0.905 -1.595
H24 -0.546 -1.551 0.734
H25 -1.338 -1.061 -0.768
H26 0.337 0.178 2.300
H27 0.081 2.498 3.159
H28 -2.045 3.590 -0.377
H29 -1.785 1.271 -1.254

10.829 eV higher:
atom x y z
C1 0.730 -4.577 -1.250
O2 0.566 -3.383 -0.676
C3 0.966 -2.417 -1.431
O4 1.336 -2.361 -2.566
C5 0.903 -0.965 -0.847
N6 0.836 0.054 -1.946
C7 1.800 -0.842 0.131
N8 2.746 -0.937 0.916
C9 -0.519 -0.767 -0.047
C10 -0.727 0.496 0.463
C11 -0.312 0.963 1.848
C12 -0.356 2.234 2.234
C13 -0.903 3.288 1.591
N14 -1.139 4.391 2.045
O15 -1.742 5.343 1.092
O16 -0.569 4.640 3.059
C17 -1.577 2.729 0.217
C18 -1.281 1.316 -0.391
H19 1.727 -4.963 -1.348
H20 0.052 -4.860 -2.196
H21 0.371 -5.229 -0.256
H22 1.522 -0.401 -2.547
H23 0.923 0.812 -1.698
H24 -0.268 -1.667 0.655
H25 -1.161 -0.967 -0.865
H26 0.465 0.256 2.251
H27 0.051 2.320 3.254
H28 -2.131 3.525 -0.401
H29 -1.703 1.261 -1.189

# C=CCC[C@H](N)C(N)=O

5.034 eV higher:
atom x y z
C1 0.745 2.826 -0.593
C2 1.076 2.048 0.211
C3 0.197 1.194 1.237
C4 0.329 -0.400 1.000
C5 -0.065 -0.685 -0.299
N6 -1.519 -0.304 -0.747
C7 0.182 -2.159 -0.573
N8 -0.927 -3.152 -0.590
O9 1.238 -2.536 -0.553
H10 -0.387 3.109 -0.386
H11 1.457 3.403 -1.121
H12 2.167 1.770 0.289
H13 -0.927 1.582 1.238
H14 0.586 1.420 2.284
H15 1.321 -0.710 1.156
H16 -0.316 -0.960 1.655
H17 0.631 -0.204 -1.130
H18 -1.670 -0.500 -1.820
H19 -1.616 0.589 -0.235
H20 -1.670 -2.610 -0.532
H21 -0.819 -4.013 -0.618

Relaxed:
atom x y z
C1 0.688 2.926 -0.516
C2 1.119 1.979 0.315
C3 0.240 1.204 1.245
C4 0.306 -0.305 1.001
C5 -0.075 -0.719 -0.418
N6 -1.478 -0.404 -0.685
C7 0.193 -2.213 -0.552
N8 -0.910 -2.995 -0.558
O9 1.330 -2.643 -0.625
H10 -0.358 3.204 -0.553
H11 1.365 3.454 -1.173
H12 2.174 1.722 0.324
H13 -0.786 1.570 1.166
H14 0.549 1.389 2.277
H15 1.320 -0.662 1.182
H16 -0.354 -0.817 1.705
H17 0.613 -0.231 -1.116
H18 -1.661 -0.448 -1.680
H19 -1.677 0.547 -0.405
H20 -1.805 -2.569 -0.398
H21 -0.793 -3.991 -0.539